## Tautomeric equilibria (computed, gas phase, 298.15 K, ±1.9 kJ/mol)

tautomer A: tautomer B | ΔH (A to B) (kJ/mol) | ΔG (A to B) (kJ/mol) | B at equilibrium (%)
C#CC(=N)C(O)NC=CO: C#CC(N)C(=O)NCC=O | -117 | -115 | >99
C#CC(N)=C(O)NCC=O: C#CC(N)C(=O)NCC=O | -61 | -60 | >99
C#CC(N)C(=O)NC=CO: C#CC(N)C(=O)NCC=O | -12 | -17 | >99
C#CC(=N)C(O)NCC=O: C#CC(N)C(=O)NCC=O | -81 | -82 | >99
CC(=N)OC=C(N)O: CC(=N)OCC(N)=O | -100 | -103 | >99
CC(=N)OCC(=N)O: CC(=N)OCC(N)=O | -49 | -51 | >99
C=C(O)COC(=O)c1cccc(C(=O)O)c1: CC(=O)COC(=O)c1cccc(C(=O)O)c1 | -42 | -46 | >99
CC(O)=COC(=O)c1cccc(C(=O)O)c1: CC(=O)COC(=O)c1cccc(C(=O)O)c1 | -37 | -37 | >99